Bonds broken and formed, computed (gas phase, 298.15 K, bond dissociation enthalpies in kcal/mol, from a machine-learned potential, ±0.6 kcal/mol):

COC(=O)c1cnc(Cl)nc1 + S -> Sc1cnc(Cl)nc1 + COC=O: ΔH 11.6 kcal/mol
  broken: C-C in COC(=O)c1cnc(Cl)nc1 108.9, S-H in S 90.9
  formed: C-S in Sc1cnc(Cl)nc1 88.8, C-H in COC=O 99.4

COC(=O)c1cnc(S)nc1 + [H][H] -> O=Cc1cnc(S)nc1 + CO: ΔH 9.9 kcal/mol
  broken: C-O in COC(=O)c1cnc(S)nc1 101.5, H-H in [H][H] 104.1
  formed: C-H in O=Cc1cnc(S)nc1 91.0, O-H in CO 104.7

COC(=O)c1cnc([N+](=O)[O-])nc1 + CCl -> C + O=C(OCCl)c1cnc([N+](=O)[O-])nc1: ΔH -2.9 kcal/mol
  broken: H-C in COC(=O)c1cnc([N+](=O)[O-])nc1 100.0, C-Cl in CCl 83.6
  formed: H-C in C 104.7, C-Cl in O=C(OCCl)c1cnc([N+](=O)[O-])nc1 81.8

COC(=O)c1ncc(C#N)cn1 + CCl -> COC(C)=O + N#Cc1cnc(Cl)nc1: ΔH -6.8 kcal/mol
  broken: C-C in COC(=O)c1ncc(C#N)cn1 97.7, C-Cl in CCl 83.6
  formed: C-C in COC(C)=O 94.5, C-Cl in N#Cc1cnc(Cl)nc1 93.6